# Reaction energies, computed (isolated molecules, 298.15 K, machine-learned potential, ±3 kJ/mol)

reaction	type	ΔH (kJ/mol)	Gibbs energy of reaction (kJ/mol)
C=CCC(C=CCS)=NC + O -> C=CCC(=O)C=CCS + CN	reverse of the imine formation with methylamine	6.9	0.5
C=CCC=O + CC=CCS -> C=CCC(=O)C=CCS + C	reverse of the exchange of groups with methane	-42.2	-30.2
CSc1onc(N)c1Cl + Cl -> CSc1cc(N)no1 + ClCl	reverse of the chlorination of the aromatic ring	108.8	106.9
Nc1cc(SCCl)on1 + Cl -> CSc1cc(N)no1 + ClCl	reverse of the chlorination of a saturated carbon	108.3	105.1